**Vibrations (computed, gas phase, harmonic)**

COC[C@@H]1CC[C@@H](C2CCC2)C1=O, C11H18O2:

Vibrational wavenumbers, cm⁻¹: 24, 59, 64, 102, 109, 117, 156, 211, 224, 273, 285, 305, 344, 372, 459, 535, 555, 604, 649, 720, 759, 791, 812, 878, 910, 914, 936, 943, 957, 970, 988, 991, 1022, 1043, 1087, 1099, 1140, 1157, 1166, 1180, 1186, 1197, 1203, 1209, 1236, 1247, 1256, 1258, 1264, 1270, 1286, 1295, 1307, 1311, 1332, 1346, 1374, 1408, 1416, 1480, 1482, 1491, 1499, 1500, 1508, 1511, 1518, 1524, 1794, 2985, 2988, 2998, 3027, 3029, 3032, 3035, 3048, 3056, 3061, 3063, 3066, 3106, 3109, 3118, 3124, 3139, 3142
Zero-point energy: 722 kJ/mol
Entropy at 298.15 K (vibrations below 60 cm^-1 counted as 60): 482.4 J/(mol K)
Rotational constants (GHz): 1.605, 0.421, 0.380

C#Cc1ccc(-c2ccncc2)[nH]1, C11H8N2:

Vibrational wavenumbers, cm⁻¹: 37, 84, 92, 155, 180, 277, 320, 382, 406, 437, 500, 524, 546, 585, 590, 653, 674, 682, 686, 695, 748, 794, 832, 870, 876, 953, 977, 1002, 1003, 1009, 1063, 1090, 1094, 1112, 1241, 1245, 1247, 1275, 1335, 1354, 1412, 1444, 1475, 1497, 1541, 1594, 1617, 1652, 2168, 3170, 3175, 3190, 3204, 3254, 3270, 3463, 3673
Zero-point energy: 421 kJ/mol
Entropy at 298.15 K (vibrations below 60 cm^-1 counted as 60): 423.8 J/(mol K)
Rotational constants (GHz): 2.570, 0.408, 0.355